Conformers (calculated, isolated molecules, atoms numbered as in the SMILES, hydrogens last, ±0.1 kcal/mol):

O=S(=O)(Nc1cccc(B(O)O)c1)c1c[nH]nn1

{"conformer": "1", "shape": "O1-S2-N4-C5 56°; S2-N4-C5-C6 -66°; C8-C9-B10-O11 -177°; C9-B10-O11-H23 -179°; C9-B10-O12-H24 1°", "energy_above_the_lowest_kcal_per_mol": 0.00}
{"conformer": "2", "shape": "O1-S2-N4-C5 58°; S2-N4-C5-C6 -67°; C8-C9-B10-O11 1°; C9-B10-O11-H23 -180°; C9-B10-O12-H24 -179°", "energy_above_the_lowest_kcal_per_mol": 1.67}
{"conformer": "3", "shape": "O1-S2-N4-C5 170°; S2-N4-C5-C6 -111°; C8-C9-B10-O11 -179°; C9-B10-O11-H23 179°; C9-B10-O12-H24 -180°", "energy_above_the_lowest_kcal_per_mol": 2.06}
{"conformer": "4", "shape": "O1-S2-N4-C5 170°; S2-N4-C5-C6 -109°; C8-C9-B10-O11 3°; C9-B10-O11-H23 -180°; C9-B10-O12-H24 180°", "energy_above_the_lowest_kcal_per_mol": 2.07}
{"conformer": "5", "shape": "O1-S2-N4-C5 169°; S2-N4-C5-C6 -119°; C8-C9-B10-O11 23°; C9-B10-O11-H23 3°; C9-B10-O12-H24 4°", "energy_above_the_lowest_kcal_per_mol": 2.62}

O=S(=O)(Nc1cccc(Br)c1)[C@@H]1CS1

{"conformer": "1", "shape": "O1-S2-N4-C5 -57°; S2-N4-C5-C6 64°; O1-S2-C12-C13 -112°", "energy_above_the_lowest_kcal_per_mol": 0.00}
{"conformer": "2", "shape": "O1-S2-N4-C5 -58°; S2-N4-C5-C6 -119°; O1-S2-C12-C13 -111°", "energy_above_the_lowest_kcal_per_mol": 0.16}
{"conformer": "3", "shape": "O1-S2-N4-C5 176°; S2-N4-C5-C6 134°; O1-S2-C12-C13 154°", "energy_above_the_lowest_kcal_per_mol": 1.06}
{"conformer": "4", "shape": "O1-S2-N4-C5 -171°; S2-N4-C5-C6 -50°; O1-S2-C12-C13 22°", "energy_above_the_lowest_kcal_per_mol": 1.84}
{"conformer": "5", "shape": "O1-S2-N4-C5 -155°; S2-N4-C5-C6 94°; O1-S2-C12-C13 158°", "energy_above_the_lowest_kcal_per_mol": 3.28}

O=S(=O)(Nc1cccc2[nH]nnc12)c1cc[nH]c1

{"conformer": "1", "shape": "O1-S2-N4-C5 58°; S2-N4-C5-C6 -42°; O1-S2-C14-C15 170°", "energy_above_the_lowest_kcal_per_mol": 0.00}
{"conformer": "2", "shape": "O1-S2-N4-C5 59°; S2-N4-C5-C6 -44°; O1-S2-C14-C15 172°", "energy_above_the_lowest_kcal_per_mol": 0.01}
{"conformer": "3", "shape": "O1-S2-N4-C5 57°; S2-N4-C5-C6 -54°; O1-S2-C14-C15 -32°", "energy_above_the_lowest_kcal_per_mol": 0.25}

O=S(=O)(Nc1cccc2c1CCC2)c1cccc2sncc12

{"conformer": "1", "shape": "O1-S2-N4-C5 -50°; S2-N4-C5-C6 77°; O1-S2-C14-C15 -148°", "energy_above_the_lowest_kcal_per_mol": 0.00}
{"conformer": "2", "shape": "O1-S2-N4-C5 167°; S2-N4-C5-C6 67°; O1-S2-C14-C15 153°", "energy_above_the_lowest_kcal_per_mol": 1.08}
{"conformer": "3", "shape": "O1-S2-N4-C5 166°; S2-N4-C5-C6 65°; O1-S2-C14-C15 149°", "energy_above_the_lowest_kcal_per_mol": 1.34}
{"conformer": "4", "shape": "O1-S2-N4-C5 58°; S2-N4-C5-C6 94°; O1-S2-C14-C15 151°", "energy_above_the_lowest_kcal_per_mol": 1.76}

O=S(=O)(Nc1cccc2c1CCNC2)c1ccccc1

{"conformer": "1", "shape": "O1-S2-N4-C5 55°; S2-N4-C5-C6 -71°; O1-S2-C15-C16 148°", "energy_above_the_lowest_kcal_per_mol": 0.00}
{"conformer": "2", "shape": "O1-S2-N4-C5 -173°; S2-N4-C5-C6 -71°; O1-S2-C15-C16 -171°", "energy_above_the_lowest_kcal_per_mol": 0.14}
{"conformer": "3", "shape": "O1-S2-N4-C5 163°; S2-N4-C5-C6 87°; O1-S2-C15-C16 35°", "energy_above_the_lowest_kcal_per_mol": 2.86}

O=S(=O)(Nc1cccc2c1NCC2)[C@@]12CCCO[C@@H]1CCC2

{"conformer": "1", "shape": "O1-S2-N4-C5 179°; S2-N4-C5-C6 113°; O1-S2-C14-C15 -55°; S2 on C14 axial; C22 on C14 equatorial; C20 on C19 axial; hydrogen bond N11-H···O3 2.02 Å", "energy_above_the_lowest_kcal_per_mol": 0.00}
{"conformer": "2", "shape": "O1-S2-N4-C5 20°; S2-N4-C5-C6 111°; O1-S2-C14-C15 -63°; S2 on C14 axial; C22 on C14 equatorial; C20 on C19 axial; hydrogen bond N11-H···O18 2.20 Å", "energy_above_the_lowest_kcal_per_mol": 0.00}
{"conformer": "3", "shape": "O1-S2-N4-C5 155°; S2-N4-C5-C6 117°; O1-S2-C14-C15 -179°; S2 on C14 axial; C22 on C14 equatorial; C20 on C19 axial; hydrogen bond N11-H···O3 2.12 Å", "energy_above_the_lowest_kcal_per_mol": 0.51}